Calculated conformers (gas phase, atoms numbered as in the SMILES, hydrogens last, ±0.1 kcal/mol):

C1CCC[C@@H]2[C@@H](CC1)CC[C@@H]1OCC[C@@H]21

conformer: shape | energy above the lowest (kcal/mol)
- 1: C4 on C5 equatorial; C7 on C6 equatorial; O12 on C11 equatorial; C14 on C15 equatorial | 0.00
- 2: C4 on C5 equatorial; C7 on C6 equatorial; O12 on C11 equatorial; C14 on C15 equatorial | 0.01
- 3: C4 on C5 equatorial; C7 on C6 equatorial; O12 on C11 equatorial; C14 on C15 equatorial | 1.58
- 4: C4 on C5 equatorial; C7 on C6 equatorial; O12 on C11 equatorial; C14 on C15 equatorial | 1.72
- 5: C4 on C5 equatorial; C7 on C6 equatorial; O12 on C11 equatorial; C14 on C15 equatorial | 2.94

C1CCC[C@@H]2[C@@H](CC1)CC[C@@H]1OCC[C@H]21

- 1: differs in other angles | 0.00
- 2: C4 on C5 equatorial; C7 on C6 equatorial; O12 on C11 equatorial; C14 on C15 axial | 0.13
- 3: differs in other angles | 1.92
- 4: differs in other angles | 3.28
- 5: differs in other angles | 3.62

C1CCC[C@@H]2[C@@H](CC1)CC[C@H]1OCC[C@@H]21

- 1: C4 on C5 equatorial; C7 on C6 equatorial; O12 on C11 axial; C14 on C15 equatorial | 0.00
- 2: C4 on C5 equatorial; C7 on C6 equatorial; O12 on C11 axial; C14 on C15 equatorial | 0.25
- 3: differs in other angles | 3.57
- 4: differs in other angles | 3.85
- 5: differs in other angles | 5.78

C1CCC[C@@H]2[C@@H](CC1)CC[C@H]1OCC[C@H]21

- 1: differs in other angles | 0.00
- 2: differs in other angles | 1.34
- 3: differs in other angles | 1.64
- 4: differs in other angles | 2.61

C=CCc1ccc(OC)cc1

- 1: C1-C2-C3-C4 -1°; C2-C3-C4-C5 -87°; C6-C7-O8-C9 179° | 0.00
- 2: C1-C2-C3-C4 120°; C2-C3-C4-C5 -58°; C6-C7-O8-C9 179° | 0.06
- 3: C1-C2-C3-C4 -121°; C2-C3-C4-C5 53°; C6-C7-O8-C9 -1° | 0.16
- 4: C1-C2-C3-C4 121°; C2-C3-C4-C5 99°; C6-C7-O8-C9 179° | 0.31

NNc1ccc([C@@H](O)[C@@H]2C[C@@H]3COCC[C@@H]3N2)cc1

- 1: H20-N1-N2-C3 91°; N1-N2-C3-C4 23°; C5-C6-C7-O8 -35°; C6-C7-O8-H26 96°; C6-C7-C9-C10 58°; C10 on C11 equatorial; N17 on C16 axial; hydrogen bond O8-H···N17 2.26 Å | 0.00
- 2: H20-N1-N2-C3 84°; N1-N2-C3-C4 157°; C5-C6-C7-O8 163°; C6-C7-O8-H26 160°; C6-C7-C9-C10 -58°; hydrogen bond O8-H···N17 2.13 Å | 0.38
- 3: H20-N1-N2-C3 34°; N1-N2-C3-C4 -157°; C5-C6-C7-O8 161°; C6-C7-O8-H26 158°; C6-C7-C9-C10 -60°; hydrogen bond O8-H···N17 2.15 Å | 0.50
- 4: H20-N1-N2-C3 90°; N1-N2-C3-C4 -159°; C5-C6-C7-O8 -22°; C6-C7-O8-H26 161°; C6-C7-C9-C10 -58°; hydrogen bond O8-H···N17 2.13 Å | 1.52
- 5: H20-N1-N2-C3 91°; N1-N2-C3-C4 -161°; C5-C6-C7-O8 161°; C6-C7-O8-H26 160°; C6-C7-C9-C10 -58°; hydrogen bond O8-H···N17 2.13 Å | 1.58